## Conformers, calculated (isolated molecules, atoms numbered as in the SMILES, hydrogens last, from a machine-learned potential, ±0.004 eV)

### Cc1ccc(C[C@@H](C)OC(=O)CP(C)C)cc1

conformer  shape                                                                                         energy above the lowest (eV)
1          C4-C5-C6-C7 127°; C5-C6-C7-C8 178°; C6-C7-O9-C10 121°; C7-O9-C10-O11 -5°; O9-C10-C12-P13 84°  0.000
2          C4-C5-C6-C7 100°; C5-C6-C7-C8 177°; C6-C7-O9-C10 146°; C7-O9-C10-O11 2°; O9-C10-C12-P13 63°   0.006
3          C4-C5-C6-C7 86°; C5-C6-C7-C8 -63°; C6-C7-O9-C10 78°; C7-O9-C10-O11 -2°; O9-C10-C12-P13 75°    0.037
4          C4-C5-C6-C7 73°; C5-C6-C7-C8 70°; C6-C7-O9-C10 82°; C7-O9-C10-O11 -1°; O9-C10-C12-P13 -98°    0.055
5          C4-C5-C6-C7 74°; C5-C6-C7-C8 71°; C6-C7-O9-C10 80°; C7-O9-C10-O11 2°; O9-C10-C12-P13 70°      0.070

### CC(=O)N[C@@H]1C[C@@H]1C(=O)O

conformer  shape                                                                                                       energy above the lowest (eV)
1          C1-C2-N4-C5 -177°; C2-N4-C5-C6 -152°; C6-C7-C8-O9 -31°; C7-C8-O10-H19 179°; hydrogen bond N4-H···O9 2.13 Å  0.000
2          C1-C2-N4-C5 -176°; C2-N4-C5-C6 -158°; C6-C7-C8-O9 -28°; C7-C8-O10-H19 179°; hydrogen bond N4-H···O9 2.16 Å  0.000
3          C1-C2-N4-C5 -175°; C2-N4-C5-C6 -162°; C6-C7-C8-O9 -28°; C7-C8-O10-H19 179°; hydrogen bond N4-H···O9 2.18 Å  0.001
4          C1-C2-N4-C5 175°; C2-N4-C5-C6 148°; C6-C7-C8-O9 35°; C7-C8-O10-H19 19°; hydrogen bond O10-H···O3 1.90 Å     0.133

19
CC(=O)N[C@@H]1C[C@@H]1C(=O)O conformer 1, 0.000 eV
C 0.496 2.941 0.651
C 0.703 1.521 1.114
O 1.041 1.252 2.253
N 0.515 0.570 0.156
C 0.616 -0.811 0.466
C 1.029 -1.792 -0.562
C -0.413 -1.801 -0.077
C -1.423 -1.278 -1.008
O -1.233 -0.407 -1.829
O -2.620 -1.864 -0.847
H 0.060 3.005 -0.343
H -0.147 3.446 1.366
H 1.459 3.447 0.651
H 0.129 0.823 -0.738
H 0.920 -0.964 1.489
H 1.648 -2.625 -0.268
H 1.171 -1.419 -1.565
H -0.740 -2.593 0.577
H -3.213 -1.449 -1.487

19
CC(=O)N[C@@H]1C[C@@H]1C(=O)O conformer 2, 0.000 eV
C 3.007 0.004 0.376
C 1.878 -0.282 -0.583
O 2.026 -0.978 -1.571
N 0.694 0.319 -0.274
C -0.474 0.065 -1.039
C -1.597 1.026 -1.046
C -1.786 -0.311 -0.349
C -1.789 -0.293 1.121
O -1.205 0.512 1.812
O -2.505 -1.303 1.644
H 3.792 0.531 -0.163
H 3.417 -0.944 0.717
H 2.699 0.597 1.233
H 0.579 0.769 0.619
H -0.245 -0.486 -1.937
H -1.517 1.878 -0.386
H -2.143 1.181 -1.963
H -2.400 -1.065 -0.814
H -2.430 -1.219 2.603

19
CC(=O)N[C@@H]1C[C@@H]1C(=O)O conformer 3, 0.001 eV
C -0.722 -2.302 -1.818
C -0.174 -0.899 -1.746
O -0.172 -0.153 -2.709
N 0.343 -0.541 -0.535
C 0.795 0.784 -0.303
C 1.699 1.087 0.825
C 0.267 1.590 0.887
C -0.637 0.889 1.809
O -0.531 -0.271 2.143
O -1.637 1.673 2.244
H -0.173 -2.847 -2.582
H -1.762 -2.249 -2.129
H -0.652 -2.836 -0.873
H 0.173 -1.122 0.269
H 0.898 1.333 -1.225
H 1.927 0.278 1.503
H 2.472 1.826 0.687
H 0.068 2.638 0.733
H -2.182 1.122 2.820

19
CC(=O)N[C@@H]1C[C@@H]1C(=O)O conformer 4, 0.133 eV
C -1.182 -0.673 2.480
C -0.468 -0.876 1.173
O -0.716 -1.820 0.434
N 0.439 0.073 0.827
C 1.240 -0.083 -0.345
C 1.658 1.138 -1.106
C 0.635 0.220 -1.689
C -0.787 0.701 -1.760
O -1.094 1.845 -1.963
O -1.714 -0.256 -1.616
H -2.187 -0.315 2.264
H -1.266 -1.632 2.982
H -0.684 0.043 3.130
H 0.670 0.794 1.486
H 1.924 -0.920 -0.312
H 1.277 2.090 -0.767
H 2.651 1.152 -1.527
H 0.916 -0.443 -2.496
H -1.312 -1.037 -1.196

### CC(=O)N[C@@H]1C[C@H]1C(=O)O

conformer  shape                                                                                                     energy above the lowest (eV)
1          C1-C2-N4-C5 173°; C2-N4-C5-C6 148°; C6-C7-C8-O9 31°; C7-C8-O10-H19 -179°                                  0.000
2          C1-C2-N4-C5 -9°; C2-N4-C5-C6 152°; C6-C7-C8-O9 30°; C7-C8-O10-H19 -179°                                   0.029
3          C1-C2-N4-C5 176°; C2-N4-C5-C6 130°; C6-C7-C8-O9 -28°; C7-C8-O10-H19 -9°; hydrogen bond O10-H···O3 1.93 Å  0.029
4          C1-C2-N4-C5 -173°; C2-N4-C5-C6 -67°; C6-C7-C8-O9 32°; C7-C8-O10-H19 180°                                  0.029
5          C1-C2-N4-C5 -179°; C2-N4-C5-C6 33°; C6-C7-C8-O9 32°; C7-C8-O10-H19 -180°                                  0.056

19
CC(=O)N[C@@H]1C[C@H]1C(=O)O conformer 1, 0.000 eV
C -1.703 2.750 0.268
C -0.740 1.674 -0.167
O 0.297 1.918 -0.750
N -1.114 0.394 0.135
C -0.365 -0.714 -0.352
C -0.290 -1.935 0.489
C 0.925 -1.045 0.362
C 2.022 -1.529 -0.497
O 1.878 -2.228 -1.469
O 3.225 -1.098 -0.076
H -2.440 2.397 0.986
H -1.135 3.569 0.700
H -2.220 3.128 -0.612
H -2.034 0.229 0.501
H -0.333 -0.844 -1.425
H -0.244 -2.883 -0.024
H -0.792 -1.923 1.444
H 1.195 -0.417 1.194
H 3.870 -1.444 -0.706

19
CC(=O)N[C@@H]1C[C@H]1C(=O)O conformer 2, 0.029 eV
C 1.746 1.125 -0.889
C 1.736 -0.274 -1.449
O 2.448 -0.625 -2.369
N 0.857 -1.151 -0.865
C 0.116 -0.898 0.321
C -1.187 -1.588 0.485
C -1.176 -0.106 0.200
C -1.484 0.801 1.320
O -1.255 0.569 2.481
O -2.039 1.954 0.898
H 2.049 1.115 0.158
H 0.755 1.574 -0.939
H 2.449 1.715 -1.465
H 0.948 -2.102 -1.182
H 0.673 -0.710 1.231
H -1.467 -1.882 1.484
H -1.520 -2.222 -0.322
H -1.452 0.222 -0.789
H -2.197 2.484 1.690

19
CC(=O)N[C@@H]1C[C@H]1C(=O)O conformer 3, 0.029 eV
C -2.573 -1.425 0.639
C -1.215 -0.779 0.611
O -0.289 -1.205 1.289
N -1.076 0.292 -0.214
C 0.151 1.019 -0.229
C 0.863 1.337 -1.515
C 1.369 0.245 -0.636
C 2.555 0.400 0.260
O 3.475 1.146 0.068
O 2.478 -0.377 1.351
H -3.267 -0.988 -0.076
H -2.980 -1.328 1.643
H -2.455 -2.485 0.429
H -1.888 0.664 -0.673
H 0.282 1.723 0.583
H 1.425 2.258 -1.537
H 0.395 1.043 -2.441
H 1.167 -0.771 -0.943
H 1.585 -0.768 1.393

19
CC(=O)N[C@@H]1C[C@H]1C(=O)O conformer 4, 0.029 eV
C -2.715 0.155 1.981
C -1.473 0.720 1.337
O -1.183 1.896 1.400
N -0.699 -0.196 0.673
C 0.580 0.148 0.145
C 0.641 1.106 -0.982
C 0.891 -0.363 -1.247
C 2.284 -0.778 -1.496
O 3.260 -0.264 -1.011
O 2.355 -1.828 -2.340
H -2.547 0.088 3.055
H -3.536 0.845 1.814
H -2.981 -0.830 1.603
H -0.918 -1.169 0.787
H 1.413 0.157 0.835
H 1.502 1.753 -1.023
H -0.293 1.509 -1.337
H 0.123 -0.925 -1.753
H 3.295 -2.024 -2.442

### C=C(O)[C@@H]1[C@@H](N)[C@@H](C(=O)Nc2ccc(CC)cc2)[C@H](C)[C@@]1(C)NC

conformer  shape                                                                                                                                                           energy above the lowest (eV)
1          C1-C2-O3-H27 166°; C1-C2-C4-C5 6°; C4-C5-N6-H30 -36°; C5-C7-C8-O9 130°; C7-C8-N10-C11 179°; hydrogen bond O3-H···N23 2.05 Å; hydrogen bond N10-H···N6 1.91 Å    0.000
2          C1-C2-O3-H27 3°; C1-C2-C4-C5 -128°; C4-C5-N6-H30 -177°; C5-C7-C8-O9 -91°; C7-C8-N10-C11 -177°; hydrogen bond N10-H···N23 1.89 Å                                 0.168
3          C1-C2-O3-H27 1°; C1-C2-C4-C5 -122°; C4-C5-N6-H30 -79°; C5-C7-C8-O9 -155°; C7-C8-N10-C11 179°; hydrogen bond N6-H···N23 2.22 Å; hydrogen bond N10-H···N6 1.87 Å  0.181
4          C1-C2-O3-H27 -4°; C1-C2-C4-C5 -4°; C4-C5-N6-H30 68°; C5-C7-C8-O9 70°; C7-C8-N10-C11 178°                                                                        0.187
5          C1-C2-O3-H27 -177°; C1-C2-C4-C5 16°; C4-C5-N6-H30 -55°; C5-C7-C8-O9 166°; C7-C8-N10-C11 177°; hydrogen bond N10-H···N6 1.90 Å                                   0.291

### C=C(O)[C@@H]1[C@@H](N)[C@H](C(=O)Nc2ccc(CC)cc2)[C@@H](C)[C@]1(C)NC

conformer  shape                                                                                                                                                              energy above the lowest (eV)
1          C1-C2-O3-H27 -153°; C1-C2-C4-C5 -103°; C4-C5-N6-H30 48°; C5-C7-C8-O9 -131°; C7-C8-N10-C11 -179°; hydrogen bond O3-H···N23 1.82 Å; hydrogen bond N10-H···N6 1.98 Å  0.000
2          C1-C2-O3-H27 -169°; C1-C2-C4-C5 134°; C4-C5-N6-H30 73°; C5-C7-C8-O9 112°; C7-C8-N10-C11 177°; hydrogen bond O3-H···N6 1.82 Å; hydrogen bond N10-H···N23 1.97 Å     0.030
3          C1-C2-O3-H27 133°; C1-C2-C4-C5 -7°; C4-C5-N6-H30 51°; C5-C7-C8-O9 -131°; C7-C8-N10-C11 -179°; hydrogen bond O3-H···N23 1.93 Å; hydrogen bond N10-H···N6 1.99 Å     0.146
4          C1-C2-O3-H27 2°; C1-C2-C4-C5 -118°; C4-C5-N6-H30 -65°; C5-C7-C8-O9 -126°; C7-C8-N10-C11 179°; hydrogen bond N10-H···N6 2.12 Å                                      0.184
5          C1-C2-O3-H27 -174°; C1-C2-C4-C5 26°; C4-C5-N6-H30 71°; C5-C7-C8-O9 114°; C7-C8-N10-C11 180°; hydrogen bond N10-H···N23 2.00 Å                                      0.240

### C=C(O)[C@@H]1[C@H](N)[C@@H](C(=O)Nc2ccc(CC)cc2)[C@@H](C)[C@]1(C)NC

conformer  shape                                                                                                                                                              energy above the lowest (eV)
1          C1-C2-O3-H27 -152°; C1-C2-C4-C5 -112°; C4-C5-N6-H30 -50°; C5-C7-C8-O9 150°; C7-C8-N10-C11 -176°; hydrogen bond O3-H···N23 1.77 Å; hydrogen bond N10-H···N6 1.97 Å  0.000
2          C1-C2-O3-H27 152°; C1-C2-C4-C5 -138°; C4-C5-N6-H30 -79°; C5-C7-C8-O9 33°; C7-C8-N10-C11 -176°; hydrogen bond O3-H···N6 1.76 Å                                      0.097
3          C1-C2-O3-H27 155°; C1-C2-C4-C5 -138°; C4-C5-N6-H30 165°; C5-C7-C8-O9 -148°; C7-C8-N10-C11 172°; hydrogen bond O3-H···N6 1.76 Å; hydrogen bond N6-H···N23 2.27 Å    0.203
4          C1-C2-O3-H27 1°; C1-C2-C4-C5 117°; C4-C5-N6-H30 64°; C5-C7-C8-O9 21°; C7-C8-N10-C11 -175°; hydrogen bond N23-H···N6 2.26 Å                                         0.354
5          C1-C2-O3-H27 0°; C1-C2-C4-C5 -134°; C4-C5-N6-H30 -74°; C5-C7-C8-O9 40°; C7-C8-N10-C11 -177°                                                                        0.362